**Computed tautomers (gas phase, 298.15 K, machine-learned potential, ±0.5 kcal/mol)**

tautomer A,tautomer B,ΔH (A to B) (kcal/mol),ΔG (A to B) (kcal/mol)
O=C(O)CNS(=O)(=O)CC1CC1,O=S(=O)(CC1CC1)NC=C(O)O,19.3,19.6
O=C(O)CNS(=O)(=O)CCO,O=S(=O)(CCO)NC=C(O)O,22.1,21.5
O=C(O)CNS(=O)(=O)CCl,O=S(=O)(CCl)NC=C(O)O,19.0,19.3